Conformers of COC(COC(C)=O)(CC(=O)O)OC (calculated, gas phase, atoms numbered as in the SMILES, hydrogens last, machine-learned potential, ±0.1 kcal/mol)

conformer: shape, ΔE (kcal/mol)
1: C1-O2-C3-C4 -51°; O2-C3-C4-O5 -55°; C3-C4-O5-C6 -140°; C4-O5-C6-C7 171°; O2-C3-C9-C10 62°; hydrogen bond O12-H···O2 1.84 Å, 0.00
2: C1-O2-C3-C4 -176°; O2-C3-C4-O5 177°; C3-C4-O5-C6 -177°; C4-O5-C6-C7 -179°; O2-C3-C9-C10 51°, 0.19
3: C1-O2-C3-C4 -53°; O2-C3-C4-O5 -56°; C3-C4-O5-C6 -174°; C4-O5-C6-C7 -179°; O2-C3-C9-C10 -169°, 0.21
4: C1-O2-C3-C4 62°; O2-C3-C4-O5 -178°; C3-C4-O5-C6 104°; C4-O5-C6-C7 -170°; O2-C3-C9-C10 -174°, 2.71
5: C1-O2-C3-C4 53°; O2-C3-C4-O5 55°; C3-C4-O5-C6 137°; C4-O5-C6-C7 -172°; O2-C3-C9-C10 -60°; hydrogen bond O12-H···O2 1.84 Å, 3.46